Bond strengths, calculated (gas phase, 298.15 K, ±0.5 kcal/mol)

N#CC1CC(=O)N(N)C1:

bond,radicals formed,bond dissociation enthalpy (kcal/mol)
C-C,[C]#N + NN1C[CH]CC1=O,116.6
N-N,N#CC1C[N]C(=O)C1 + [NH2],76.4
C-H,N#C[C]1CC(=O)N(N)C1 + [H],90.1
C-H,N#CC1[CH]C(=O)N(N)C1 + [H],97.1
N-H,N#CC1CC(=O)N([NH])C1 + [H],83.5
C-H,N#CC1[CH]N(N)C(=O)C1 + [H],94.2

N#CC1CNC(=O)C1:

bond,radicals formed,bond dissociation enthalpy (kcal/mol)
C-C,[C]#N + O=C1C[CH]CN1,116.4
C-H,N#C[C]1CNC(=O)C1 + [H],89.8
C-H,N#CC1[CH]NC(=O)C1 + [H],94.0
N-H,N#CC1C[N]C(=O)C1 + [H],108.6
C-H,N#CC1[CH]C(=O)NC1 + [H],97.7